**Bond strengths of CN(C)C=COCCO (computed, isolated molecules, 298.15 K, ±2 kJ/mol)**

bond: radicals formed; bond dissociation enthalpy (kJ/mol)
C-N: methyl radical, [CH3] + C[N]C=COCCO; 265.9
C-N: C[N]C + [CH]=COCCO; 386.8
C-O: [CH]=CN(C)C + [O]CCO; 408.6
C-O: CN(C)C=C[O] + [CH2]CO; 212.6
C-C: [CH2]OC=CN(C)C + [CH2]O; 362.1
C-O: [CH2]COC=CN(C)C + hydroxyl radical, [OH]; 405.5
C-H: [CH2]N(C)C=COCCO + hydrogen atom, [H]; 386.2
C-H: CN(C)[C]=COCCO + hydrogen atom, [H]; 440.2
C-H: CN(C)C=[C]OCCO + hydrogen atom, [H]; 450.5
C-H: CN(C)C=CO[CH]CO + hydrogen atom, [H]; 408.2
C-H: CN(C)C=COC[CH]O + hydrogen atom, [H]; 392.7
O-H: CN(C)C=COCC[O] + hydrogen atom, [H]; 450.8